**Electron affinities of radicals (calculated, isolated molecules, 298.15 K, from a machine-learned potential, ±0.6 kcal/mol)**

radical: anion, electron affinity (kcal/mol)
[CH2]S(=O)(=O)C(Br)NC(=O)c1ccccc1: [CH2-]S(=O)(=O)C(Br)NC(=O)c1ccccc1, 68.3
CS(=O)(=O)[C](Br)NC(=O)c1ccccc1: CS(=O)(=O)[C-](Br)NC(=O)c1ccccc1, 60.8
CS(=O)(=O)C(Br)[N]C(=O)c1ccccc1: CS(=O)(=O)C(Br)[N-]C(=O)c1ccccc1, 94.0
Cc1ccc([C]2C(=O)NC2P(C)C)cc1: Cc1ccc([C-]2C(=O)NC2P(C)C)cc1, 46.6
Cc1ccc(C2C(=O)[N]C2P(C)C)cc1: Cc1ccc(C2C(=O)[N-]C2P(C)C)cc1, 69.9
C=C(CC[O])C1CO1: C=C(CC[O-])C1CO1, 51.9